Calculated bond dissociation enthalpies (gas phase, 298.15 K, from a machine-learned potential, ±2 kJ/mol)

C=CCOC(=O)NCCC

bond: radicals formed; bond dissociation enthalpy (kJ/mol)
C-H: [CH]=CCOC(=O)NCCC + [H] (hydrogen atom); 465
C-H: C=[C]COC(=O)NCCC + [H] (hydrogen atom); 458
N-H: C=CCOC(=O)[N]CCC + [H] (hydrogen atom); 450
C-H: [CH2]CCNC(=O)OCC=C + [H] (hydrogen atom); 426
C-N: C=CCO[C]=O + CCC[NH]; 426
C-H: C=CCOC(=O)NC[CH]C + [H] (hydrogen atom); 417
C-O: C=CC[O] + CCCN[C]=O; 416
C-C: [CH]=C (vinyl radical) + [CH2]OC(=O)NCCC; 415
C-N: C=CCOC([NH])=O + [CH2]CC; 405
C-H: C=CCOC(=O)N[CH]CC + [H] (hydrogen atom); 395
C-C: [CH2]CNC(=O)OCC=C + [CH3] (methyl radical); 379
C-C: [CH2]NC(=O)OCC=C + [CH2]C (ethyl radical); 349
C-H: C=C[CH]OC(=O)NCCC + [H] (hydrogen atom); 346
C-O: [CH2]C=C (allyl radical) + CCCNC([O])=O; 308

C=CCOC(=O)NCCl

C-H: [CH]=CCOC(=O)NCCl + [H] (hydrogen atom); 466
N-H: C=CCOC(=O)[N]CCl + [H] (hydrogen atom); 462
C-H: C=[C]COC(=O)NCCl + [H] (hydrogen atom); 461
C-N: C=CCO[C]=O + [NH]CCl; 425
C-O: C=CC[O] + O=[C]NCCl; 424
C-C: [CH]=C (vinyl radical) + [CH2]OC(=O)NCCl; 418
C-H: C=CCOC(=O)N[CH]Cl + [H] (hydrogen atom); 402
C-N: C=CCOC([NH])=O + [CH2]Cl; 401
C-H: C=C[CH]OC(=O)NCCl + [H] (hydrogen atom); 349
C-Cl: [CH2]NC(=O)OCC=C + [Cl] (chlorine atom); 332
C-O: [CH2]C=C (allyl radical) + [O]C(=O)NCCl; 317